Bond strengths (computed, isolated molecules, 298.15 K, from a machine-learned potential, ±0.5 kcal/mol)

O=[N+]([O-])OCC=CCCl

bond: radicals formed; bond dissociation enthalpy (kcal/mol)
C-O: [O][N+](=O)[O-] + [CH2]C=CCCl; 67.0
C-C: [CH2]O[N+](=O)[O-] + [CH]=CCCl; 101.1
C-C: [CH]=CCO[N+](=O)[O-] + [CH2]Cl; 99.9
C-Cl: [CH2]C=CCO[N+](=O)[O-] + [Cl] (chlorine atom); 68.8
C-H: O=[N+]([O-])O[CH]C=CCCl + [H] (hydrogen atom); 84.8
C-H: O=[N+]([O-])OC[C]=CCCl + [H] (hydrogen atom); 111.0
C-H: O=[N+]([O-])OCC=[C]CCl + [H] (hydrogen atom); 109.0
C-H: O=[N+]([O-])OCC=C[CH]Cl + [H] (hydrogen atom); 83.6
N-O: O=[N+][O-] + [O]CC=CCCl; 41.5

OCCC=CCC1CC1

C-O: [OH] (hydroxyl radical) + [CH2]CC=CCC1CC1; 95.8
C-C: [CH2]O + [CH2]C=CCC1CC1; 73.3
C-C: [CH2]CO + [CH]=CCC1CC1; 102.5
C-C: [CH]=CCCO + [CH2]C1CC1; 98.6
C-C: [CH2]C=CCCO + [CH]1CC1; 84.5
O-H: [O]CCC=CCC1CC1 + [H] (hydrogen atom); 106.4
C-H: O[CH]CC=CCC1CC1 + [H] (hydrogen atom); 94.7
C-H: OC[CH]C=CCC1CC1 + [H] (hydrogen atom); 88.2
C-H: OCC[C]=CCC1CC1 + [H] (hydrogen atom); 108.4
C-H: OCCC=[C]CC1CC1 + [H] (hydrogen atom); 108.6
C-H: OCCC=C[CH]C1CC1 + [H] (hydrogen atom); 83.9
C-H: OCCC=CC[C]1CC1 + [H] (hydrogen atom); 106.5
C-H: OCCC=CCC1[CH]C1 + [H] (hydrogen atom); 108.8

OCCC=CCCO

C-O: [OH] (hydroxyl radical) + [CH2]CC=CCCO; 95.8
C-C: [CH2]O + [CH2]C=CCCO; 73.7
C-C: [CH2]CO + [CH]=CCCO; 102.8
O-H: [O]CCC=CCCO + [H] (hydrogen atom); 105.8
C-H: O[CH]CC=CCCO + [H] (hydrogen atom); 94.7
C-H: OC[CH]C=CCCO + [H] (hydrogen atom); 89.1
C-H: OCC[C]=CCCO + [H] (hydrogen atom); 107.9

SCC=CCCc1ccccc1

C-S: [SH] (sulfanyl radical) + [CH2]C=CCCc1ccccc1; 61.7
C-C: [CH2]S + [CH]=CCCc1ccccc1; 96.4
C-C: [CH]=CCS + [CH2]Cc1ccccc1; 103.0
C-C: [CH2]C=CCS + [CH2]c1ccccc1 (benzyl radical); 63.7
C-C: [CH2]CC=CCS + [c]1ccccc1 (phenyl radical); 104.4
S-H: [S]CC=CCCc1ccccc1 + [H] (hydrogen atom); 88.3
C-H: S[CH]C=CCCc1ccccc1 + [H] (hydrogen atom); 84.1
C-H: SC[C]=CCCc1ccccc1 + [H] (hydrogen atom); 110.1
C-H: SCC=[C]CCc1ccccc1 + [H] (hydrogen atom); 108.7
C-H: SCC=C[CH]Cc1ccccc1 + [H] (hydrogen atom); 86.5
C-H: SCC=CC[CH]c1ccccc1 + [H] (hydrogen atom); 90.0
C-H: SCC=CCCc1[c]cccc1 + [H] (hydrogen atom); 112.3
C-H: SCC=CCCc1c[c]ccc1 + [H] (hydrogen atom); 112.5
C-H: SCC=CCCc1cc[c]cc1 + [H] (hydrogen atom); 113.0

SCC=CCS

C-S: [SH] (sulfanyl radical) + [CH2]C=CCS; 60.2
C-C: [CH2]S + [CH]=CCS; 95.7
S-H: [S]CC=CCS + [H] (hydrogen atom); 87.7
C-H: S[CH]C=CCS + [H] (hydrogen atom); 82.3
C-H: SC[C]=CCS + [H] (hydrogen atom); 108.6

[N-]=[N+]=NC(=O)CC=CCC(F)(F)F

C-N: [N]=[N+]=[N-] + O=[C]CC=CCC(F)(F)F; 78.4
C-C: [N-]=[N+]=N[C]=O + [CH2]C=CCC(F)(F)F; 75.1
C-C: [CH2]C(=O)N=[N+]=[N-] + [CH]=CCC(F)(F)F; 96.6
C-C: [CH]=CCC(=O)N=[N+]=[N-] + [CH2]C(F)(F)F; 104.3
C-C: [CH2]C=CCC(=O)N=[N+]=[N-] + F[C](F)F; 86.7
C-F: [N-]=[N+]=NC(=O)CC=CC[C](F)F + [F] (fluorine atom); 127.9
C-H: [N-]=[N+]=NC(=O)[CH]C=CCC(F)(F)F + [H] (hydrogen atom); 81.0
C-H: [N-]=[N+]=NC(=O)C[C]=CCC(F)(F)F + [H] (hydrogen atom); 110.6
C-H: [N-]=[N+]=NC(=O)CC=[C]CC(F)(F)F + [H] (hydrogen atom); 110.4
C-H: [N-]=[N+]=NC(=O)CC=C[CH]C(F)(F)F + [H] (hydrogen atom); 90.0